Geometry, calculated (isolated molecules, Å, at the energy minimum)

C=CC[C@@H]1C[N@@]1COC, C7H13NO

Rotational constants (GHz): 2.021, 1.382, 0.912

22
C7H13NO
H -0.4347 -2.8507 -0.6331
N -0.4771 -0.6933 -0.7269
C 1.3485 1.1735 1.5312
H -1.0286 -0.5408 1.3589
H 1.9578 1.9931 1.8849
H -2.3839 0.1426 -0.3310
C -0.9842 -1.9904 -0.2784
C -1.5331 0.2603 -1.0125
C -0.3526 -1.0565 0.6831
C 1.7760 -0.0830 1.6476
H 0.8089 1.3476 -1.6392
H 0.3989 1.4188 1.0759
H -0.4549 1.8023 -2.8059
H -1.8647 0.0843 -2.0424
H 2.7452 -0.2672 2.0988
C 1.0315 -1.3082 1.2029
H -2.0599 -2.1122 -0.2302
C -0.0945 1.9392 -1.7822
H 0.1218 2.9897 -1.6140
O -1.0982 1.5760 -0.8497
H 1.6049 -1.8150 0.4221
H 0.9727 -2.0102 2.0402

CO/C(C[N+](=O)[O-])=N/CC1CC1, C7H12N2O3

Rotational constants (GHz): 1.194, 0.639, 0.484

24
C7H12N2O3
C 0.9254 2.6342 -1.5688
H -0.9072 -2.0110 -0.6254
H -2.4996 -1.6300 -1.4239
H -1.1570 0.6597 1.9897
H 0.1926 2.0649 -2.1355
N -0.1380 1.0262 0.2297
C -2.0643 -0.4250 0.3901
C 2.1187 0.0467 0.7079
O 3.7886 -1.1926 -0.3362
H 2.9968 0.6080 1.0054
N 2.5889 -0.9978 -0.2584
C -0.8502 0.1081 1.0983
H 1.7051 -0.4958 1.5506
H -2.7821 0.3279 0.0966
O 1.7258 -1.6020 -0.8752
H -2.0844 -2.3013 1.5749
H -3.6748 -1.9032 0.7876
C -1.9013 -1.5995 -0.5268
O 1.7563 1.7541 -0.8113
H 1.5993 3.1674 -2.2296
H -0.2435 -0.7438 1.4238
C 1.1067 0.9476 0.0515
C -2.6048 -1.7654 0.7942
H 0.4028 3.3226 -0.9093

OCC[C@@]12OCO[C@@H]1CCC[C@@H]2CC(F)F, C11H18F2O3

Rotational constants (GHz): 0.580, 0.482, 0.382

34
C11H18F2O3
O -2.0717 -0.9494 0.3094
H -0.7332 2.9111 0.8468
H 2.2380 -1.8308 -0.7248
H -3.0330 0.7834 0.8644
C 1.2399 -0.1256 2.5985
C 0.9491 -0.3170 0.0838
H 1.0024 3.5188 -1.2520
H -0.0503 -2.8504 -0.3444
H 0.6278 0.7666 2.6925
H 1.4795 2.4982 0.0979
C 1.3185 -1.3210 -1.0142
C -0.3401 0.4541 -0.2927
C -0.0253 1.6368 -1.2057
F 2.5408 0.2741 2.4825
O -0.2932 3.5558 0.2842
H 0.6360 1.2856 -2.0019
C 0.1949 -2.3163 -1.2640
H -2.2098 -0.1419 2.1710
O -0.9825 0.9420 0.9125
H -2.1708 0.2031 -1.3868
H -1.8813 -2.2367 -1.9159
H 0.5044 -3.0639 -1.9941
H 1.5984 -1.8421 1.4673
C 0.6247 2.8240 -0.5044
C -1.4496 -0.4429 -0.8692
C -1.0277 -1.5728 -1.7790
H 1.5361 -0.7915 -1.9463
C 0.8783 -1.0213 1.4452
H -0.7980 -1.1401 -2.7564
C -2.1624 0.1744 1.1306
H -0.9436 1.9945 -1.6760
H 1.7593 0.4127 0.1453
H -0.1061 -1.4444 1.6325
F 1.1508 -0.8272 3.7632

OCC[C@@]12OCO[C@@H]1CCC[C@H]2CC(F)F, C11H18F2O3

Rotational constants (GHz): 0.633, 0.411, 0.318

34
C11H18F2O3
H -1.5950 -1.5523 -0.6950
C 0.0122 2.4132 1.1185
C -0.8341 0.2548 0.1747
H -3.4484 -0.5010 0.6797
H 0.2026 -1.9163 2.6136
H -0.4071 2.1657 2.0956
H -1.8652 2.1474 0.0895
C 1.0550 -1.6567 -2.1239
H -1.6898 -0.1694 -1.7911
H 2.1874 -0.0262 -1.3904
C -1.7991 -0.4825 -0.7510
H 1.7158 -2.7232 -0.6874
H 0.0367 -2.0515 -2.1101
H -1.1311 0.0307 1.2053
H 1.9200 -2.0785 2.1094
O 0.6113 -1.6366 0.5964
F -4.0077 -1.1850 -1.0999
C -0.8441 1.7770 0.0302
C 0.5969 -0.3020 0.0392
C 1.4488 1.9164 1.0388
H 1.9112 2.2881 0.1200
F -3.7031 0.9308 -0.6713
C -3.2465 -0.3196 -0.3765
H 0.6022 0.4328 -1.9821
H 1.3330 -1.5027 -3.1654
O 1.1609 -0.1625 2.2523
H -0.4681 2.0619 -0.9577
C 0.9875 -1.5232 1.9695
H 2.5688 0.0966 0.7697
C 1.1350 -0.3182 -1.3962
O 1.9663 -2.6062 -1.6088
H 2.0472 2.2892 1.8699
H -0.0035 3.4994 1.0282
C 1.5437 0.4096 1.0062

CC(=O)[C@@H]1COC(=O)[C@@H]1Cc1ccccc1, C13H14O3

Rotational constants (GHz): 0.936, 0.396, 0.319

30
C13H14O3
C -0.2115 -1.9908 -0.1655
C -0.8622 1.8596 0.4683
H -1.1272 -3.9038 0.3990
H -1.5254 -2.5438 1.4685
C -0.9701 -0.4263 -2.0553
C 0.8957 -1.2878 0.6423
O 2.3203 -2.4143 2.2664
H 0.0110 0.0480 -2.0171
C 0.1720 3.4931 -0.9723
H 0.1016 4.3776 -1.5891
C -0.9533 3.0014 -0.3229
H 2.4386 1.2154 0.1009
H 2.2782 3.2287 -1.3057
H 0.2661 -2.5257 -0.9893
H -1.9051 3.5017 -0.4331
H 1.7557 -1.0281 0.0289
H -1.7298 0.3116 -2.2921
C 1.3941 2.8443 -0.8166
C 0.3523 1.1948 0.6193
C 0.4626 -0.0549 1.4549
O 0.3724 -3.3447 1.6752
H -0.4896 -0.2538 1.9505
H 1.2113 0.0930 2.2354
H -1.7460 1.4705 0.9556
C 1.3198 -2.3825 1.6124
C 1.4815 1.7069 -0.0247
C -1.2838 -1.0851 -0.7415
H -0.9399 -1.1890 -2.8356
O -2.3394 -0.9247 -0.1673
C -0.7498 -2.9915 0.8506

CC(C)N[C@@]1(C(F)F)C[C@@H](C(=O)O)S[C@@]1(S)C(=O)O, C10H15F2NO4S2

Rotational constants (GHz): 0.383, 0.282, 0.264

34
C10H15F2NO4S2
C 1.6051 -1.8700 0.6125
H -0.1070 0.6456 -2.5512
O 2.1028 1.0963 -0.4977
H -0.3187 -1.9948 -0.3486
C 0.4149 -1.2303 -0.1001
H 0.6106 2.5894 2.6413
C -1.1123 1.0425 -2.4195
C -3.1390 1.0857 -0.9434
C -0.2130 -0.1474 0.7825
S 2.2145 -0.7106 1.8917
H 2.4180 1.8299 -1.0404
C 1.5441 1.6393 0.5894
C 2.7278 -2.2037 -0.3422
H -1.8197 -0.5658 -1.1970
O 2.7743 -1.9231 -1.5094
H -3.7622 0.8789 -1.8120
H -1.7108 0.7611 -3.2865
C -1.7416 0.5192 -1.1355
H -3.6175 0.6539 -0.0652
F -0.6152 -1.7488 2.5296
O 1.5386 2.8231 0.7989
H 0.7667 -0.7809 -1.0228
H -1.3897 1.5037 0.6444
H -1.6642 -0.0601 2.4275
S 0.5175 1.3377 3.1121
H 4.3954 -3.0467 -0.3592
F -2.1861 -1.4084 1.0610
N -0.8952 0.8819 0.0167
O 3.6999 -2.8869 0.2910
H -3.0900 2.1697 -0.8201
H 1.3263 -2.7823 1.1367
H -1.0445 2.1302 -2.3816
C -1.1994 -0.7891 1.7681
C 0.9695 0.5606 1.5287